Electron affinities of radicals, calculated (isolated molecules, 298.15 K, from a machine-learned potential, ±0.5 kcal/mol)

radical: anion, electron affinity (kcal/mol)
- C=CC1CCN(C[NH])C1: C=CC1CCN(C[NH-])C1, 25.8